Computed enthalpies of isomers of C10H14O2 (isolated molecules, 298.15 K, machine-learned potential, ±0.5 kcal/mol)

isomer: ΔH relative to the lowest isomer listed (kcal/mol)
CC(C)(C)c1ccc(OO)cc1: 0.0
C#CC/C=C/OCC(=C)COC: 33.9